Reaction energies, calculated (isolated molecules, 298.15 K, ±4 kJ/mol)

reaction,type,reaction enthalpy (kJ/mol),ΔG (kJ/mol)
C#Cc1cccc(C(=O)OCC(=O)OC)c1 + ClCl (chlorine) -> C#Cc1cccc(C(=O)OCC(=O)OCCl)c1 + Cl (hydrogen chloride),chlorination of a saturated carbon,-116.9,-113.0
C#Cc1cccc(C(=O)OCC(=O)OC)c1 + [H][H] (hydrogen) -> C=Cc1cccc(C(=O)OCC(=O)OC)c1,hydrogenation of the C#C bond to C=C,-172.3,-135.8
C#Cc1cccc(C(=O)OCC(=O)OC)c1 + O (water) -> C#Cc1cccc(C(=O)OCC(=O)O)c1 + CO (methanol),hydrolysis of the C(=O)-O bond,21.9,16.2
C#Cc1cccc(C(=O)OCC(=O)OC)c1 + ClCl (chlorine) -> C#Cc1cc(Cl)cc(C(=O)OCC(=O)OC)c1 + Cl (hydrogen chloride),chlorination of the aromatic ring,-118.6,-116.0
C#Cc1cccc(C(=O)OCC(C)=O)c1 + ClCl (chlorine) -> C#Cc1cc(Cl)cc(C(=O)OCC(C)=O)c1 + Cl (hydrogen chloride),chlorination of the aromatic ring,-118.7,-116.1
C#Cc1cccc(C(=O)OCC(C)=O)c1 + NO (hydroxylamine) -> C#Cc1cccc(C(=O)OCC(C)=NO)c1 + O (water),oxime formation,-46.0,-41.0
C#Cc1cccc(C(=O)OCC(C)=O)c1 + ClCl (chlorine) -> C#Cc1cccc(C(=O)OC(Cl)C(C)=O)c1 + Cl (hydrogen chloride),chlorination of a saturated carbon,-113.5,-111.8
C#Cc1cccc(C(=O)OCC(C)=O)c1 + O[N+](=O)[O-] (nitric acid) -> C#Cc1cc(C(=O)OCC(C)=O)ccc1[N+](=O)[O-] + O (water),nitration of the aromatic ring with nitric acid,-102.1,-95.8
C#Cc1cccc(C(=O)OCC(F)(F)F)c1 + [H][H] (hydrogen) -> C=Cc1cccc(C(=O)OCC(F)(F)F)c1,hydrogenation of the C#C bond to C=C,-173.2,-136.7
C#Cc1cccc(C(=O)OCC(F)(F)F)c1 + ClCl (chlorine) -> C#Cc1cc(C(=O)OCC(F)(F)F)ccc1Cl + Cl (hydrogen chloride),chlorination of the aromatic ring,-117.3,-114.4
C#Cc1cccc(C(=O)OCC(F)(F)F)c1 + O (water) -> C#Cc1cccc(C(=O)O)c1 + OCC(F)(F)F,hydrolysis of the C(=O)-O bond,7.8,0.2
C#Cc1cccc(C(=O)OCC(F)(F)F)c1 + O[N+](=O)[O-] (nitric acid) -> C#Cc1cc(C(=O)OCC(F)(F)F)cc([N+](=O)[O-])c1 + O (water),nitration of the aromatic ring with nitric acid,-116.4,-109.5
C#Cc1cccc(C(=O)OCC)c1 + ClCl (chlorine) -> C#Cc1cccc(C(=O)OCC)c1Cl + Cl (hydrogen chloride),chlorination of the aromatic ring,-95.3,-92.9
C#Cc1cccc(C(=O)OCC)c1 + ClCl (chlorine) -> C#Cc1cccc(C(=O)OC(C)Cl)c1 + Cl (hydrogen chloride),chlorination of a saturated carbon,-126.8,-122.1
C#Cc1cccc(C(=O)OCC)c1 + ClCl (chlorine) -> C#Cc1cc(Cl)cc(C(=O)OCC)c1 + Cl (hydrogen chloride),chlorination of the aromatic ring,-118.8,-116.6
C#Cc1cccc(C(=O)OCC)c1 + ClCl (chlorine) -> C#Cc1cccc(C(=O)OCCCl)c1 + Cl (hydrogen chloride),chlorination of a saturated carbon,-112.1,-107.3
C#Cc1cccc(C(=O)OCC2CC2)c1 + [H][H] (hydrogen) -> C#Cc1cccc(C(=O)OCC(C)C)c1,opening of the three-membered ring with hydrogen,-159.2,-126.0
C#Cc1cccc(C(=O)OCC2CC2)c1 + O[N+](=O)[O-] (nitric acid) -> C#Cc1cc(C(=O)OCC2CC2)ccc1[N+](=O)[O-] + O (water),nitration of the aromatic ring with nitric acid,-102.7,-95.9
C#Cc1cccc(C(=O)OCC2CC2)c1 + ClCl (chlorine) -> C#Cc1cccc(C(=O)OCC2CC2Cl)c1 + Cl (hydrogen chloride),chlorination of a saturated carbon,-117.0,-112.9
C#Cc1cccc(C(=O)OCC2CC2)c1 + ClCl (chlorine) -> C#Cc1cccc(C(=O)OCC2CC2)c1Cl + Cl (hydrogen chloride),chlorination of the aromatic ring,-96.2,-93.1
C#Cc1cccc(C(=O)OCC=O)c1 + O[N+](=O)[O-] (nitric acid) -> C#Cc1cc(C(=O)OCC=O)cc([N+](=O)[O-])c1 + O (water),nitration of the aromatic ring with nitric acid,-119.1,-111.3
C#Cc1cccc(C(=O)OCC=O)c1 + C#N (hydrogen cyanide) -> C#Cc1cccc(C(=O)OCC(O)C#N)c1,addition of hydrogen cyanide to the carbonyl group,-64.2,-13.5
C#Cc1cccc(C(=O)OCC=O)c1 + O (water) -> C#Cc1cccc(C(=O)O)c1 + O=CCO,hydrolysis of the C(=O)-O bond,2.7,-2.7
C#Cc1cccc(C(=O)OCC=O)c1 + CN (methylamine) -> C#Cc1cccc(C(=O)OCC=NC)c1 + O (water),imine formation with methylamine,-24.3,-18.1